Computed conformers (gas phase, atoms numbered as in the SMILES, hydrogens last, ±0.4 kJ/mol)

C(=N/c1cccc2c[nH]cc12)/c1ccnnn1

conformer,shape,relative energy (kJ/mol)
1,C1-N2-C3-C4 120°; N2-C1-C12-C13 -29°,0.0
2,C1-N2-C3-C4 -70°; N2-C1-C12-C13 -28°,0.2
3,C1-N2-C3-C4 61°; N2-C1-C12-C13 -137°,17.5

C(=N\c1cccc2c[nH]cc12)/c1ccnnn1

conformer,shape,relative energy (kJ/mol)
1,C1-N2-C3-C4 154°; N2-C1-C12-C13 -1°,0.0
2,C1-N2-C3-C4 -43°; N2-C1-C12-C13 -176°,21.5

O=C(O)[C@H]1C[C@]2(F)c3ncncc3C[C@H](O)[C@@H]2[C@@H](Cl)[C@@H]1Cl

conformer,shape,relative energy (kJ/mol)
1,O1-C2-O3-H22 0°; O1-C2-C4-C5 -76°; C14-C15-O16-H31 -74°; C2 on C4 equatorial; F7 on C6 equatorial; C8 on C6 axial; C15 on C17 equatorial; Cl19 on C18 equatorial; Cl21 on C20 equatorial,0.0
2,O1-C2-O3-H22 0°; O1-C2-C4-C5 -74°; C14-C15-O16-H31 165°; C2 on C4 equatorial; F7 on C6 equatorial; C8 on C6 axial; C15 on C17 equatorial; Cl19 on C18 equatorial; Cl21 on C20 equatorial,5.6
3,O1-C2-O3-H22 0°; O1-C2-C4-C5 -72°; C14-C15-O16-H31 -169°; C2 on C4 equatorial; F7 on C6 equatorial; C8 on C6 axial; C15 on C17 equatorial; Cl19 on C18 equatorial; Cl21 on C20 equatorial,10.1
4,O1-C2-O3-H22 1°; O1-C2-C4-C5 -122°; C14-C15-O16-H31 68°,12.9
5,O1-C2-O3-H22 1°; O1-C2-C4-C5 105°; C14-C15-O16-H31 -166°; C2 on C4 equatorial; F7 on C6 equatorial; C8 on C6 axial; C15 on C17 equatorial; Cl19 on C18 equatorial; Cl21 on C20 equatorial,13.6